Computed conformers (gas phase, atoms numbered as in the SMILES, hydrogens last, ±0.4 kJ/mol)

C[C@H]1C[C@H](CSc2ccccc2)[C@H](C)[C@](OC(F)(F)F)(N(C)C)N1:

conformer	shape	relative energy (kJ/mol)
1	C3-C4-C5-S6 -179°; C4-C5-S6-C7 -178°; C5-S6-C7-C8 -95°; C13-C15-O16-C17 -171°; C15-O16-C17-F18 86°; C1 on C2 axial; C5 on C4 equatorial; C14 on C13 axial; O16 on C15 axial; N21 on C15 equatorial	0.0
2	C3-C4-C5-S6 71°; C4-C5-S6-C7 65°; C5-S6-C7-C8 -113°; C13-C15-O16-C17 84°; C15-O16-C17-F18 -50°; C1 on C2 equatorial; C5 on C4 axial; C14 on C13 equatorial; O16 on C15 equatorial; N21 on C15 axial	5.5
3	C3-C4-C5-S6 173°; C4-C5-S6-C7 -63°; C5-S6-C7-C8 -74°; C13-C15-O16-C17 -173°; C15-O16-C17-F18 84°	10.3

C[C@H]1C[C@H](CSc2ccccc2)[C@H](C)[C@@](OC(F)(F)F)(N(C)C)N1:

conformer	shape	relative energy (kJ/mol)
1	C3-C4-C5-S6 60°; C4-C5-S6-C7 -90°; C5-S6-C7-C8 -52°; C13-C15-O16-C17 -169°; C15-O16-C17-F18 179°; C1 on C2 equatorial; C5 on C4 axial; C14 on C13 equatorial; O16 on C15 axial; N21 on C15 equatorial	0.0
2	C3-C4-C5-S6 71°; C4-C5-S6-C7 62°; C5-S6-C7-C8 -128°; C13-C15-O16-C17 -175°; C15-O16-C17-F18 165°; C1 on C2 equatorial; C5 on C4 axial; C14 on C13 equatorial; O16 on C15 axial; N21 on C15 equatorial	0.9
3	C3-C4-C5-S6 70°; C4-C5-S6-C7 63°; C5-S6-C7-C8 -133°; C13-C15-O16-C17 -174°; C15-O16-C17-F18 -75°; C1 on C2 equatorial; C5 on C4 axial; C14 on C13 equatorial; O16 on C15 axial; N21 on C15 equatorial	1.0
4	C3-C4-C5-S6 69°; C4-C5-S6-C7 61°; C5-S6-C7-C8 -127°; C13-C15-O16-C17 -178°; C15-O16-C17-F18 -80°; C1 on C2 equatorial; C5 on C4 axial; C14 on C13 equatorial; O16 on C15 axial; N21 on C15 equatorial	13.6
5	C3-C4-C5-S6 68°; C4-C5-S6-C7 66°; C5-S6-C7-C8 28°; C13-C15-O16-C17 77°; C15-O16-C17-F18 -109°; C1 on C2 equatorial; C5 on C4 axial; C14 on C13 equatorial; O16 on C15 axial; N21 on C15 equatorial	13.8

C[C@H]1C[C@H](C[N+](=O)[O-])CO1:

conformer	shape	relative energy (kJ/mol)
1	C3-C4-C5-N6 62°; C4-C5-N6-O7 -104°	0.0
2	C3-C4-C5-N6 -177°; C4-C5-N6-O7 -70°	1.5
3	C3-C4-C5-N6 179°; C4-C5-N6-O7 -67°	2.5
4	C3-C4-C5-N6 61°; C4-C5-N6-O7 -109°	3.0
5	C3-C4-C5-N6 -54°; C4-C5-N6-O7 -92°	3.5

C[C@H]1C[C@H](C[Si](C)(C)C)S[C@H](C(=O)c2ccccc2)C[C@H]1C(N)=O:

conformer	shape	relative energy (kJ/mol)
1	C3-C4-C5-Si6 175°; C4-C5-Si6-C7 92°; S10-C11-C12-O13 -114°; C11-C12-C14-C15 -170°; C20-C21-C22-N23 -58°; hydrogen bond N23-H···O13 2.00 Å	0.0
2	C3-C4-C5-Si6 173°; C4-C5-Si6-C7 -157°; S10-C11-C12-O13 -30°; C11-C12-C14-C15 -178°; C20-C21-C22-N23 -138°	12.9
3	C3-C4-C5-Si6 65°; C4-C5-Si6-C7 153°; S10-C11-C12-O13 -97°; C11-C12-C14-C15 -6°; C20-C21-C22-N23 -128°	13.2
4	C3-C4-C5-Si6 172°; C4-C5-Si6-C7 -32°; S10-C11-C12-O13 -25°; C11-C12-C14-C15 175°; C20-C21-C22-N23 -133°	14.5
5	C3-C4-C5-Si6 172°; C4-C5-Si6-C7 -32°; S10-C11-C12-O13 -32°; C11-C12-C14-C15 -176°; C20-C21-C22-N23 -133°	14.5

C[C@H]1C[C@@H](C[Si](C)(C)C)S[C@H](C(=O)c2ccccc2)C[C@H]1C(N)=O:

conformer	shape	relative energy (kJ/mol)
1	C3-C4-C5-Si6 -78°; C4-C5-Si6-C7 70°; S10-C11-C12-O13 -125°; C11-C12-C14-C15 -160°; C20-C21-C22-N23 -78°	0.0
2	C3-C4-C5-Si6 -172°; C4-C5-Si6-C7 153°; S10-C11-C12-O13 -117°; C11-C12-C14-C15 12°; C20-C21-C22-N23 -156°	3.3
3	C3-C4-C5-Si6 68°; C4-C5-Si6-C7 -49°; S10-C11-C12-O13 -72°; C11-C12-C14-C15 -150°; C20-C21-C22-N23 -136°	4.9
4	C3-C4-C5-Si6 53°; C4-C5-Si6-C7 -78°; S10-C11-C12-O13 -98°; C11-C12-C14-C15 -3°; C20-C21-C22-N23 -40°	6.2
5	C3-C4-C5-Si6 -81°; C4-C5-Si6-C7 -178°; S10-C11-C12-O13 -114°; C11-C12-C14-C15 6°; C20-C21-C22-N23 -157°	7.2

C[C@H]1C[C@@H](Cc2cnnc(Oc3cccs3)n2)CCO1:

conformer	shape	relative energy (kJ/mol)
1	C3-C4-C5-C6 -173°; C4-C5-C6-C7 -105°; N9-C10-O11-C12 2°; C10-O11-C12-C13 -99°; C1 on C2 equatorial; C5 on C4 equatorial	0.0
2	C3-C4-C5-C6 -176°; C4-C5-C6-C7 83°; N9-C10-O11-C12 -176°; C10-O11-C12-C13 -105°; C1 on C2 equatorial; C5 on C4 equatorial	0.8
3	C3-C4-C5-C6 -178°; C4-C5-C6-C7 85°; N9-C10-O11-C12 -177°; C10-O11-C12-C13 -99°; C1 on C2 equatorial; C5 on C4 equatorial	0.8
4	C3-C4-C5-C6 -177°; C4-C5-C6-C7 -113°; N9-C10-O11-C12 -5°; C10-O11-C12-C13 39°; C1 on C2 equatorial; C5 on C4 equatorial	3.4
5	C3-C4-C5-C6 50°; C4-C5-C6-C7 -120°; N9-C10-O11-C12 168°; C10-O11-C12-C13 -85°; C1 on C2 equatorial; C5 on C4 equatorial	3.5